Geometry of CC(=O)Nc1nccc(C2CCC2)n1, C10H13N3O, calculated (gas phase, Å, at the energy minimum):

27
CC(=O)Nc1nccc(C2CCC2)n1 C10H13N3O
H -1.441 -1.298 -0.777
C -1.205 1.127 -1.759
C -2.226 0.090 -2.271
H -3.147 -0.908 -0.445
H -1.697 2.070 2.152
C -2.214 -0.536 -0.861
H 2.740 -2.331 -1.603
H -2.498 1.465 -0.030
C 0.197 1.359 2.904
O 4.054 -2.080 0.476
N 2.500 -0.743 1.354
H -1.937 -0.538 -3.110
H -3.186 0.556 -2.488
C -1.674 0.811 -0.316
H 0.138 1.871 3.855
H 1.995 -0.718 -1.397
N 1.288 0.630 2.699
C 2.176 -1.686 -0.937
C 1.346 0.001 1.516
C 2.981 -1.534 0.319
C -0.655 0.777 0.773
H 1.201 -2.115 -0.719
H -1.288 2.156 -2.100
N 0.438 0.035 0.548
H 3.120 -0.706 2.148
C -0.819 1.471 1.965
H -0.185 0.773 -1.895

Rotational constants (GHz): 0.970, 0.509, 0.353